Conformers (computed, gas phase, atoms numbered as in the SMILES, hydrogens last, ±0.1 kcal/mol)

CS[C@@H]1CC[C@@H](NC(C)=O)CC1:

conformer: shape | energy above the lowest (kcal/mol)
1: C1-S2-C3-C4 -67°; C5-C6-N7-C8 -79°; C6-N7-C8-C9 176°; S2 on C3 equatorial; N7 on C6 equatorial | 0.00
2: C1-S2-C3-C4 -67°; C5-C6-N7-C8 -159°; C6-N7-C8-C9 -176°; S2 on C3 equatorial; N7 on C6 equatorial | 0.05
3: C1-S2-C3-C4 67°; C5-C6-N7-C8 -158°; C6-N7-C8-C9 -177°; S2 on C3 equatorial; N7 on C6 equatorial | 0.45
4: C1-S2-C3-C4 -67°; C5-C6-N7-C8 63°; C6-N7-C8-C9 178°; S2 on C3 equatorial; N7 on C6 equatorial | 1.39
5: C1-S2-C3-C4 -170°; C5-C6-N7-C8 -86°; C6-N7-C8-C9 -11°; S2 on C3 equatorial; N7 on C6 equatorial | 2.55

CC(=O)NN1CCO[C@H](C(N)=O)C1:

1: C1-C2-N4-N5 179°; C2-N4-N5-C6 62°; O8-C9-C10-N11 0°; C9-C10-N11-H23 -179°; N4 on N5 equatorial; C10 on C9 equatorial | 0.00
2: C1-C2-N4-N5 0°; C2-N4-N5-C6 -120°; O8-C9-C10-N11 4°; C9-C10-N11-H23 -180°; N4 on N5 equatorial; C10 on C9 equatorial | 0.18
3: C1-C2-N4-N5 173°; C2-N4-N5-C6 -80°; O8-C9-C10-N11 10°; C9-C10-N11-H23 -5°; N4 on N5 equatorial; C10 on C9 equatorial | 1.97
4: C1-C2-N4-N5 175°; C2-N4-N5-C6 -81°; O8-C9-C10-N11 10°; C9-C10-N11-H23 -180°; N4 on N5 equatorial; C10 on C9 equatorial | 1.98
5: C1-C2-N4-N5 -3°; C2-N4-N5-C6 63°; O8-C9-C10-N11 5°; C9-C10-N11-H23 -2°; N4 on N5 equatorial; C10 on C9 equatorial | 4.95

CCO[C@H]1Cc2[nH]nnc2[C@H]1CNC(=O)[C@H]1C[C@@H]2CCC[C@@H]21:

1: C1-C2-O3-C4 83°; C2-O3-C4-C5 85°; C10-C11-C12-N13 -61°; C11-C12-N13-C14 -75°; C12-N13-C14-O15 -16° | 0.00
2: C1-C2-O3-C4 179°; C2-O3-C4-C5 80°; C10-C11-C12-N13 173°; C11-C12-N13-C14 80°; C12-N13-C14-O15 2° | 0.83
3: C1-C2-O3-C4 85°; C2-O3-C4-C5 86°; C10-C11-C12-N13 -65°; C11-C12-N13-C14 -80°; C12-N13-C14-O15 -11° | 1.41
4: C1-C2-O3-C4 -82°; C2-O3-C4-C5 163°; C10-C11-C12-N13 -60°; C11-C12-N13-C14 -159°; C12-N13-C14-O15 5° | 1.85
5: C1-C2-O3-C4 177°; C2-O3-C4-C5 144°; C10-C11-C12-N13 -59°; C11-C12-N13-C14 -77°; C12-N13-C14-O15 -14° | 2.21

CCO[C@H]1Cc2[nH]nnc2[C@@H]1CNC(=O)[C@H]1C[C@H]2CCC[C@@H]21:

1: C1-C2-O3-C4 -178°; C2-O3-C4-C5 164°; C10-C11-C12-N13 -27°; C11-C12-N13-C14 -69°; C12-N13-C14-O15 -11° | 0.00
2: C1-C2-O3-C4 -73°; C2-O3-C4-C5 109°; C10-C11-C12-N13 -38°; C11-C12-N13-C14 -91°; C12-N13-C14-O15 -12° | 0.38
3: C1-C2-O3-C4 -177°; C2-O3-C4-C5 174°; C10-C11-C12-N13 69°; C11-C12-N13-C14 85°; C12-N13-C14-O15 10° | 0.54
4: C1-C2-O3-C4 -175°; C2-O3-C4-C5 173°; C10-C11-C12-N13 65°; C11-C12-N13-C14 91°; C12-N13-C14-O15 11° | 1.19
5: C1-C2-O3-C4 -175°; C2-O3-C4-C5 173°; C10-C11-C12-N13 64°; C11-C12-N13-C14 91°; C12-N13-C14-O15 12° | 1.32